Calculated weakest bonds (isolated molecules, 298.15 K, machine-learned potential, ±0.02 eV)

molecule: weakest bond, bond dissociation enthalpy (eV)
COc1ccc(CC(=O)OOC(C)=O)cc1: O-O, 1.504
O=C(Cc1cccs1)OO: O-O, 1.973
CC(=O)OOCO: O-O, 1.566
COC1CCCC(N[N+](=O)[O-])C1: N-N, 2.219
O=[N+]([O-])NCC=CCF: N-N, 2.175
COC(=O)COC(=O)CC(=O)OO: O-O, 2.057
OOCCC1CCC1: O-O, 1.898
OOC=CCC1CC1: O-O, 0.775
CC([SiH3])O[N+](=O)[O-]: N-O, 1.469
CC(=O)Nc1ccc(C(=O)OO)o1: O-O, 1.975
OOCC=CBr: O-O, 1.917